Calculated enthalpies of isomers (gas phase, 298.15 K)

**C15H20FN5O (±4 kJ/mol)**

{"isomer": "CC(=O)Nc1cc(C#N)cc(N(C)[C@@H]2CC[C@@H](N)N[C@@H]2F)c1", "enthalpy_above_the_lowest_of_these_kj_per_mol": 0}
{"isomer": "CN(C)c1ncc2c(n1)[C@@H](Cc1ccno1)C[C@H]2N(C)CF", "enthalpy_above_the_lowest_of_these_kj_per_mol": 180}
{"isomer": "O=C(CF)[C@@]12CCCCC[C@@H]1C[C@H](/N=N/c1cncnc1)N2", "enthalpy_above_the_lowest_of_these_kj_per_mol": 211}

**C7H12N2O3 (±0.9 kJ/mol)**

{"isomer": "CC(=O)N[C@@H]1CC[C@H]([N+](=O)[O-])C1", "enthalpy_above_the_lowest_of_these_kj_per_mol": 0}
{"isomer": "CC(=O)N[C@@H]1CC[C@@H]([N+](=O)[O-])C1", "enthalpy_above_the_lowest_of_these_kj_per_mol": 4}

**C16H23N3O2S (±1.3 kJ/mol)**

{"isomer": "COC(=O)[C@@H]1CCC[C@@H](CN[C@H]2Cc3nccnc3CS2)C1", "enthalpy_above_the_lowest_of_these_kj_per_mol": 0}
{"isomer": "COC(=O)[C@@H]1CCC[C@@H](CN[C@@H]2Cc3nccnc3CS2)C1", "enthalpy_above_the_lowest_of_these_kj_per_mol": 0}
{"isomer": "COC(=O)[C@@H]1CCC[C@H](CN[C@@H]2Cc3nccnc3CS2)C1", "enthalpy_above_the_lowest_of_these_kj_per_mol": 5}
{"isomer": "COC(=O)[C@@H]1CCC[C@H](CN[C@H]2Cc3nccnc3CS2)C1", "enthalpy_above_the_lowest_of_these_kj_per_mol": 12}

**C9H13NO2 (±0.9 kJ/mol)**

{"isomer": "C=C(C)/C=N/C(=O)CCC(C)=O", "enthalpy_above_the_lowest_of_these_kj_per_mol": 0}
{"isomer": "C=C(C)/C=N\\C(=O)CCC(C)=O", "enthalpy_above_the_lowest_of_these_kj_per_mol": 12}